# Calculated reaction energies (gas phase, 298.15 K, ±0.7 kcal/mol)

reaction                                                              type                                              reaction enthalpy (kcal/mol)  ΔG (kcal/mol)
COC(=O)C1CCN(C(F)(F)F)C1 + O -> CO + O=C(O)C1CCN(C(F)(F)F)C1          hydrolysis of the C(=O)-O bond                    5.2                           3.9
COC(=O)C1CCN(C(F)(F)F)C1 + ClCl -> COC(=O)C1CC(Cl)N(C(F)(F)F)C1 + Cl  chlorination of a saturated carbon                -32.1                         -31.5
COC(=O)C1CCN(C(F)(F)F)C1 + ClCl -> COC(=O)C1CCN(C(F)(F)F)C1Cl + Cl    chlorination of a saturated carbon                -32.1                         -31.5
COC(=O)C1CCN(C(F)(F)F)C1 + C -> CC1CCN(C(F)(F)F)C1 + COC=O            exchange of groups with methane                   8.4                           5.9
COC(=O)C1CCN(C(N)=O)C1 + O -> COC(=O)C1CCN(C(=O)O)C1 + N              hydrolysis of the C(=O)-N bond                    -0.7                          -0.6
COC(=O)C1CCN(C(N)=O)C1 + O -> CO + NC(=O)N1CCC(C(=O)O)C1              hydrolysis of the C(=O)-O bond                    5.2                           3.9
COC(=O)C1CCN(C(N)=O)C1 + ClCl -> COC(=O)C1(Cl)CCN(C(N)=O)C1 + Cl      chlorination of a saturated carbon                -27.3                         -26.6
COC(=O)C1CCN(C(N)=O)C1 + ClCl -> COC(=O)C1CC(Cl)N(C(N)=O)C1 + Cl      chlorination of a saturated carbon                -34.3                         -33.8
COC(=O)C1CCN(C(N)=O)C1 + C -> CC1CCN(C(N)=O)C1 + COC=O                exchange of groups with methane                   8.5                           6.2
COC(=O)C1CCN(C2CC2)C1 + [H][H] -> COC(=O)C1CCN(C(C)C)C1               opening of the three-membered ring with hydrogen  -37.0                         -28.9
COC(=O)C1CCN(C2CC2)C1 + C -> CC1CCN(C2CC2)C1 + COC=O                  exchange of groups with methane                   9.4                           7.3
COC(=O)C1CCN(C2CC2)C1 + ClCl -> O=C(OCCl)C1CCN(C2CC2)C1 + Cl          chlorination of a saturated carbon                -26.8                         -26.3
COC(=O)C1CCN(C2CC2)C1 + [H][H] -> CCCN1CCC(C(=O)OC)C1                 opening of the three-membered ring with hydrogen  -35.1                         -27.3
COC(=O)C1CCN(C2CC2)C1 + O -> CO + O=C(O)C1CCN(C2CC2)C1                hydrolysis of the C(=O)-O bond                    4.9                           3.6
COC(=O)C1CCN(C2CC2)C1 + ClCl -> COC(=O)C1CCN(C2(Cl)CC2)C1 + Cl        chlorination of a saturated carbon                -33.1                         -32.1
COC(=O)C1CCN(Cl)C1 + O -> CO + O=C(O)C1CCN(Cl)C1                      hydrolysis of the C(=O)-O bond                    5.0                           3.9
COC(=O)C1CCN(Cl)C1 + ClCl -> COC(=O)C1CN(Cl)CC1Cl + Cl                chlorination of a saturated carbon                -28.2                         -27.5
COC(=O)C1CCN(Cl)C1 + C -> CC1CCN(Cl)C1 + COC=O                        exchange of groups with methane                   8.9                           6.9
COC(=O)C1CCN(Cl)C1 + ClCl -> COC(=O)C1CC(Cl)N(Cl)C1 + Cl              chlorination of a saturated carbon                -32.3                         -31.4